# Conformers (computed, isolated molecules, atoms numbered as in the SMILES, hydrogens last, ±0.1 kcal/mol)

## C[C@@H](Br)OC(=O)c1c[nH]c([C@@H](Cl)[C@H](O)C[C@H](N)O)c1OC(F)(F)F

conformer: shape | energy above the lowest (kcal/mol)
1: C1-C2-O4-C5 158°; C2-O4-C5-O6 -5°; O4-C5-C7-C8 175°; N9-C10-C11-Cl12 -82°; C10-C11-C13-O14 -64°; hydrogen bond N9-H···O14 2.12 Å | 0.00
2: C1-C2-O4-C5 91°; C2-O4-C5-O6 0°; O4-C5-C7-C8 -177°; N9-C10-C11-Cl12 -76°; C10-C11-C13-O14 -64°; hydrogen bond N9-H···O14 2.11 Å; hydrogen bond O14-H···O18 1.86 Å | 0.66
3: C1-C2-O4-C5 158°; C2-O4-C5-O6 -3°; O4-C5-C7-C8 177°; N9-C10-C11-Cl12 -64°; C10-C11-C13-O14 -59°; hydrogen bond N9-H···O14 2.25 Å | 2.42
4: C1-C2-O4-C5 159°; C2-O4-C5-O6 -4°; O4-C5-C7-C8 180°; N9-C10-C11-Cl12 -60°; C10-C11-C13-O14 180°; hydrogen bond O14-H···O18 1.92 Å | 3.55
5: C1-C2-O4-C5 89°; C2-O4-C5-O6 -3°; O4-C5-C7-C8 -10°; N9-C10-C11-Cl12 138°; C10-C11-C13-O14 179°; hydrogen bond N9-H···O18 2.02 Å; hydrogen bond N17-H···O14 2.06 Å | 3.62

## C[C@@H](Br)OC(=O)c1c[nH]c([C@H](Cl)[C@@H](O)C[C@@H](N)O)c1OC(F)(F)F

1: C1-C2-O4-C5 157°; C2-O4-C5-O6 -6°; O4-C5-C7-C8 -8°; N9-C10-C11-Cl12 41°; C10-C11-C13-O14 179°; hydrogen bond O14-H···N17 1.91 Å | 0.00
2: C1-C2-O4-C5 91°; C2-O4-C5-O6 -3°; O4-C5-C7-C8 -8°; N9-C10-C11-Cl12 75°; C10-C11-C13-O14 67°; hydrogen bond N9-H···O14 2.14 Å; hydrogen bond O14-H···N17 1.90 Å | 1.57
3: C1-C2-O4-C5 93°; C2-O4-C5-O6 -3°; O4-C5-C7-C8 171°; N9-C10-C11-Cl12 35°; C10-C11-C13-O14 -58° | 4.24
4: C1-C2-O4-C5 157°; C2-O4-C5-O6 -4°; O4-C5-C7-C8 176°; N9-C10-C11-Cl12 36°; C10-C11-C13-O14 -69°; hydrogen bond O14-H···O18 1.97 Å | 4.52
5: C1-C2-O4-C5 94°; C2-O4-C5-O6 -3°; O4-C5-C7-C8 172°; N9-C10-C11-Cl12 58°; C10-C11-C13-O14 -178° | 4.93

## C#C[C@@H](C)Oc1csc(OCC)c1

1: C2-C3-O5-C6 72°; C3-O5-C6-C7 -4°; S8-C9-O10-C11 179°; C9-O10-C11-C12 -179° | 0.00
2: C2-C3-O5-C6 72°; C3-O5-C6-C7 -5°; S8-C9-O10-C11 -178°; C9-O10-C11-C12 79° | 1.07
3: C2-C3-O5-C6 72°; C3-O5-C6-C7 -4°; S8-C9-O10-C11 176°; C9-O10-C11-C12 -79° | 1.10
4: C2-C3-O5-C6 72°; C3-O5-C6-C7 -2°; S8-C9-O10-C11 25°; C9-O10-C11-C12 75° | 1.54
5: C2-C3-O5-C6 158°; C3-O5-C6-C7 -1°; S8-C9-O10-C11 -179°; C9-O10-C11-C12 179° | 1.61

## C=CC/C=C/N(C)CC=C

1: C1-C2-C3-C4 118°; C2-C3-C4-C5 113°; C4-C5-N6-C7 -7°; C5-N6-C8-C9 76°; N6-C8-C9-C10 121° | 0.00
2: C1-C2-C3-C4 -119°; C2-C3-C4-C5 -121°; C4-C5-N6-C7 -8°; C5-N6-C8-C9 76°; N6-C8-C9-C10 121° | 0.02
3: C1-C2-C3-C4 8°; C2-C3-C4-C5 -117°; C4-C5-N6-C7 -8°; C5-N6-C8-C9 75°; N6-C8-C9-C10 121° | 0.06
4: C1-C2-C3-C4 -9°; C2-C3-C4-C5 110°; C4-C5-N6-C7 -7°; C5-N6-C8-C9 76°; N6-C8-C9-C10 121° | 0.15
5: C1-C2-C3-C4 117°; C2-C3-C4-C5 114°; C4-C5-N6-C7 -6°; C5-N6-C8-C9 77°; N6-C8-C9-C10 -9° | 0.40

## C=CC/C=C\N(C)CC=C

1: C1-C2-C3-C4 -6°; C2-C3-C4-C5 109°; C4-C5-N6-C7 166°; C5-N6-C8-C9 157°; N6-C8-C9-C10 125° | 0.00
2: C1-C2-C3-C4 -119°; C2-C3-C4-C5 -114°; C4-C5-N6-C7 -169°; C5-N6-C8-C9 -137°; N6-C8-C9-C10 7° | 0.74
3: C1-C2-C3-C4 122°; C2-C3-C4-C5 -133°; C4-C5-N6-C7 168°; C5-N6-C8-C9 139°; N6-C8-C9-C10 -8° | 0.90
4: C1-C2-C3-C4 -117°; C2-C3-C4-C5 -97°; C4-C5-N6-C7 -7°; C5-N6-C8-C9 79°; N6-C8-C9-C10 120° | 1.10
5: C1-C2-C3-C4 133°; C2-C3-C4-C5 -96°; C4-C5-N6-C7 0°; C5-N6-C8-C9 81°; N6-C8-C9-C10 -8° | 1.24

## CN(C)[C@@H](O)C(=O)Cc1ccc(Cl)cc1

1: C1-N2-C4-O5 -57°; N2-C4-O5-H23 120°; N2-C4-C6-O7 -127°; C4-C6-C8-C9 57°; C6-C8-C9-C10 -98°; hydrogen bond O5-H···O7 2.00 Å | 0.00
2: C1-N2-C4-O5 -58°; N2-C4-O5-H23 120°; N2-C4-C6-O7 -126°; C4-C6-C8-C9 164°; C6-C8-C9-C10 -104°; hydrogen bond O5-H···O7 2.00 Å | 1.39
3: C1-N2-C4-O5 66°; N2-C4-O5-H23 120°; N2-C4-C6-O7 -125°; C4-C6-C8-C9 170°; C6-C8-C9-C10 75°; hydrogen bond O5-H···O7 1.99 Å | 1.40
4: C1-N2-C4-O5 -58°; N2-C4-O5-H23 122°; N2-C4-C6-O7 -127°; C4-C6-C8-C9 156°; C6-C8-C9-C10 67°; hydrogen bond O5-H···O7 2.00 Å | 1.43